Relaxed molecules, calculated positions (Å). Atoms in the order of the SMILES, hydrogens last

atom x y z
C1 0.667 -0.170 -2.703
C2 0.040 0.574 -1.992
C3 -0.734 1.440 -1.104
C4 -1.076 0.748 0.225
C5 0.138 0.495 1.056
O6 0.592 1.666 1.594
C7 0.746 -0.678 1.263
C8 0.317 -1.960 0.658
Cl9 -0.546 -3.009 1.854
H10 1.222 -0.811 -3.341
H11 -1.657 1.731 -1.605
H12 -0.171 2.351 -0.902
H13 -1.735 1.401 0.797
H14 -1.611 -0.179 0.035
H15 1.395 1.490 2.092
H16 1.608 -0.712 1.920
H17 1.168 -2.549 0.328
H18 -0.360 -1.827 -0.177

Bonds of each atom but hydrogen, with their lengths:
C1: C2 1.205, H10 1.061
C2: C1 1.205, C3 1.462
C3: C2 1.462, C4 1.537, H11 1.090, H12 1.090
C4: C3 1.537, C5 1.493, H13 1.090, H14 1.087
C5: C4 1.493, O6 1.366, C7 1.337
O6: C5 1.366, H15 0.961
C7: C5 1.337, C8 1.481, H16 1.084
C8: C7 1.481, Cl9 1.810, H17 1.086, H18 1.083
Cl9: C8 1.810

Double bond: C5=C7
Triple bond: C1#C2

SMILES: C#CCC/C(O)=C\CCl

---

atom x y z
O1 -1.814 -0.715 -1.431
C2 -1.791 -0.720 -0.232
C3 -2.567 0.202 0.668
C4 -3.194 1.353 -0.083
Cl5 -1.966 2.560 -0.555
O6 -1.110 -1.628 0.513
C7 -0.189 -2.499 -0.093
O8 -0.217 -3.644 0.228
C9 0.832 -1.861 -1.001
C10 1.435 -0.613 -0.408
C11 2.268 -0.706 0.709
C12 2.819 0.430 1.285
C13 2.524 1.661 0.725
F14 3.054 2.764 1.276
C15 1.706 1.792 -0.380
C16 1.162 0.642 -0.943
H17 -3.348 -0.399 1.137
H18 -1.913 0.553 1.465
H19 -3.915 1.873 0.539
H20 -3.668 1.014 -0.998
H21 0.344 -1.634 -1.946
H22 1.588 -2.624 -1.175
H23 2.488 -1.677 1.135
H24 3.466 0.375 2.148
H25 1.499 2.773 -0.783
H26 0.508 0.729 -1.800

Bonds of each atom but hydrogen, with their lengths:
O1: C2 1.199
C2: O1 1.199, C3 1.504, O6 1.358
C3: C2 1.504, C4 1.511, H17 1.091, H18 1.089
C4: C3 1.511, Cl5 1.785, H19 1.085, H20 1.085
Cl5: C4 1.785
O6: C2 1.358, C7 1.405
C7: O6 1.405, O8 1.189, C9 1.508
O8: C7 1.189
C9: C7 1.508, C10 1.508, H21 1.088, H22 1.088
C10: C9 1.508, C11 1.397, C16 1.391
C11: C10 1.397, C12 1.388, H23 1.083
C12: C11 1.388, C13 1.384, H24 1.080
C13: C12 1.384, F14 1.342, C15 1.381
F14: C13 1.342
C15: C13 1.381, C16 1.391, H25 1.081
C16: C10 1.391, C15 1.391, H26 1.082

Double bonds: O1=C2, C7=O8
Aromatic bonds: C10:C11, C10:C16, C11:C12, C12:C13, C13:C15, C15:C16

SMILES: O=C(CCCl)OC(=O)Cc1ccc(F)cc1

---

atom x y z
O1 -0.494 -1.190 -1.615
B2 -0.881 -0.026 -1.030
O3 -1.675 0.844 -1.702
C4 -0.448 0.343 0.448
N5 0.535 -0.611 0.929
C6 1.628 -0.289 1.435
Br7 2.271 1.506 1.746
H8 0.046 -1.708 -1.012
H9 -1.900 0.523 -2.579
H10 -1.332 0.247 1.085
H11 -0.104 1.376 0.526
H12 2.355 -1.015 1.767

Bonds of each atom but hydrogen, with their lengths:
O1: B2 1.359, H8 0.961
B2: O1 1.359, O3 1.356, C4 1.584
O3: B2 1.356, H9 0.961
C4: B2 1.584, N5 1.452, H10 1.094, H11 1.092
N5: C4 1.452, C6 1.247
C6: N5 1.247, Br7 1.932, H12 1.080
Br7: C6 1.932

Double bond: N5=C6

SMILES: OB(O)C/N=C\Br

---

atom x y z
O1 -1.586 -1.976 -1.482
C2 -0.677 -1.557 -0.808
C3 -0.721 -0.225 -0.082
C4 0.362 0.658 -0.633
C5 1.568 0.827 -0.087
C6 1.993 0.172 1.190
F7 1.914 -1.219 1.080
C8 -2.089 0.405 -0.214
F9 -2.127 1.562 0.552
H10 0.264 -2.118 -0.689
H11 -0.518 -0.438 0.972
H12 0.132 1.157 -1.568
H13 2.286 1.465 -0.584
H14 1.348 0.459 2.020
H15 3.022 0.417 1.438
H16 -2.301 0.676 -1.247
H17 -2.868 -0.265 0.143

Bonds of each atom but hydrogen, with their lengths:
O1: C2 1.207
C2: O1 1.207, C3 1.518, H10 1.102
C3: C2 1.518, C4 1.502, C8 1.512, H11 1.094
C4: C3 1.502, C5 1.335, H12 1.084
C5: C4 1.335, C6 1.497, H13 1.081
C6: C5 1.497, F7 1.398, H14 1.090, H15 1.086
F7: C6 1.398
C8: C3 1.512, F9 1.388, H16 1.089, H17 1.088
F9: C8 1.388

Double bonds: O1=C2, C4=C5

SMILES: O=C[C@@H](/C=C\CF)CF

---

atom x y z
C1 2.448 -2.634 -1.837
C2 1.606 -1.878 -1.135
C3 1.994 -0.595 -0.454
C4 1.307 0.567 -1.110
C5 0.116 1.094 -0.792
C6 -0.758 0.629 0.306
O7 -0.602 -0.446 0.864
C8 -1.874 1.566 0.707
C9 -2.744 0.998 1.811
O10 -2.014 0.783 3.002
H11 3.490 -2.360 -1.948
H12 2.121 -3.548 -2.310
H13 0.567 -2.166 -1.032
H14 3.074 -0.460 -0.531
H15 1.715 -0.650 0.596
H16 1.833 1.010 -1.949
H17 -0.244 1.946 -1.357
H18 -2.469 1.785 -0.185
H19 -1.426 2.513 1.022
H20 -3.210 0.070 1.470
H21 -3.536 1.702 2.056
H22 -1.393 0.078 2.801

Bonds of each atom but hydrogen, with their lengths:
C1: C2 1.332, H11 1.083, H12 1.080
C2: C1 1.332, C3 1.503, H13 1.083
C3: C2 1.503, C4 1.501, H14 1.091, H15 1.088
C4: C3 1.501, C5 1.341, H16 1.085
C5: C4 1.341, C6 1.478, H17 1.084
C6: C5 1.478, O7 1.221, C8 1.511
O7: C6 1.221
C8: C6 1.511, C9 1.516, H18 1.094, H19 1.094
C9: C8 1.516, O10 1.413, H20 1.093, H21 1.088
O10: C9 1.413, H22 0.961

Double bonds: C1=C2, C4=C5, C6=O7

SMILES: C=CC/C=C\C(=O)CCO

---

atom x y z
C1 -1.140 -0.757 2.735
C2 -1.722 0.388 1.956
O3 -1.730 1.524 2.373
C4 -2.374 0.072 0.616
N5 -1.791 -1.059 -0.066
C6 -2.711 -1.783 -0.925
C7 -0.525 -0.854 -0.610
C8 0.269 0.213 -0.433
C9 1.654 0.283 -0.965
C10 2.103 1.548 -1.739
C11 3.494 1.408 -1.084
C12 2.827 0.554 0.016
H13 -0.291 -1.166 2.190
H14 -0.828 -0.404 3.713
H15 -1.873 -1.559 2.832
H16 -3.416 -0.169 0.841
H17 -2.366 0.988 0.013
H18 -3.559 -2.132 -0.338
H19 -2.204 -2.650 -1.343
H20 -3.086 -1.169 -1.752
H21 -0.168 -1.694 -1.195
H22 -0.070 1.071 0.139
H23 1.877 -0.608 -1.558
H24 1.578 2.427 -1.360
H25 2.031 1.532 -2.825
H26 4.160 0.807 -1.701
H27 4.010 2.315 -0.783
H28 3.366 -0.304 0.412
H29 2.487 1.177 0.843

Bonds of each atom but hydrogen, with their lengths:
C1: C2 1.502, H13 1.089, H14 1.086, H15 1.091
C2: C1 1.502, O3 1.210, C4 1.523
O3: C2 1.210
C4: C2 1.523, N5 1.444, H16 1.093, H17 1.097
N5: C4 1.444, C6 1.452, C7 1.393
C6: N5 1.452, H18 1.089, H19 1.088, H20 1.096
C7: N5 1.393, C8 1.342, H21 1.084
C8: C7 1.342, C9 1.485, H22 1.085
C9: C8 1.485, C10 1.549, C12 1.553, H23 1.093
C10: C9 1.549, C11 1.544, H24 1.092, H25 1.089
C11: C10 1.544, C12 1.544, H26 1.089, H27 1.086
C12: C9 1.553, C11 1.544, H28 1.088, H29 1.090

Double bonds: C2=O3, C7=C8

SMILES: CC(=O)CN(C)/C=C/C1CCC1